One bond to hydrogen stretched or pressed, calculated positions (Å) and forces (kJ/mol/Å, ±0.9). Atoms in the order of the SMILES, hydrogens last

| molecule | bond | relaxed length (Å) | length (Å) | force on H, away from its neighbour (kJ/mol/Å) | energy above the relaxed shape (kJ/mol) |
| --- | --- | --- | --- | --- | --- |
| O=Cc1ccc(-c2ccc(C(F)(F)F)cc2)o1 | C4–H19 | 1.075 | 1.183 | -281.1 | 16.7 |
| CC(C)[C@H]1N[C@@H]1Oc1ccccc1 | C1–H15 | 1.090 | 1.309 | -380.7 | 51.3 |
| O=NCCCc1ccccc1 | C5–H17 | 1.091 | 1.004 | 348.7 | 13.8 |
| C/C(=C\c1ccc(C)cc1)c1ccncc1 | C1–H17 | 1.092 | 1.419 | -417.6 | 93.1 |
| CSC/N=C\S | C1–H7 | 1.088 | 1.413 | -434.7 | 96.9 |
| CC(=O)CS(C)(=O)=O | C1–H10 | 1.090 | 1.418 | -440.3 | 97.3 |

O=Cc1ccc(-c2ccc(C(F)(F)F)cc2)o1

O1: at (2.981, -3.975, -2.937); force (0.5, -0.4, -0.5)
C2: at (2.087, -3.192, -2.701); force (1.8, -1.5, -0.1)
C3: at (2.038, -2.381, -1.494); force (3.4, -6.1, -6.0)
C4: at (2.861, -2.268, -0.412); force (226.9, -132.4, 41.2)
C5: at (2.265, -1.303, 0.438); force (6.7, -1.3, 7.1)
C6: at (1.115, -0.892, -0.182); force (-1.7, 0.3, -1.6)
C7: at (0.079, 0.063, 0.184); force (0.5, 1.1, 2.0)
C8: at (0.172, 0.770, 1.387); force (-0.9, -1.2, -2.5)
C9: at (-0.812, 1.676, 1.746); force (1.4, 0.3, 1.6)
C10: at (-1.902, 1.883, 0.906); force (-0.8, -2.2, -2.7)
C11: at (-2.945, 2.895, 1.273); force (-2.2, 0.6, -1.5)
F12: at (-4.146, 2.576, 0.777); force (2.5, 0.5, 1.9)
F13: at (-3.077, 3.018, 2.598); force (-0.3, 0.1, -1.7)
F14: at (-2.640, 4.112, 0.798); force (0.0, -0.6, 1.1)
C15: at (-2.004, 1.188, -0.294); force (-0.1, 1.9, 3.4)
C16: at (-1.018, 0.281, -0.653); force (-0.5, -0.6, -2.3)
O17: at (0.968, -1.543, -1.362); force (2.1, -0.9, 1.8)
H18: at (1.245, -3.043, -3.395); force (-1.2, 0.7, -0.4)
H19: at (3.866, -2.870, -0.249); force (-239.2, 141.9, -41.1)
H20: at (2.633, -0.958, 1.387); force (0.1, -0.2, -0.6)
H21: at (1.013, 0.609, 2.044); force (0.7, 0.0, 0.8)
H22: at (-0.738, 2.214, 2.680); force (-0.7, -0.1, -1.0)
H23: at (-2.854, 1.349, -0.940); force (0.4, -0.1, -0.2)
H24: at (-1.097, -0.263, -1.583); force (0.4, 0.2, 1.2)

CC(C)[C@H]1N[C@@H]1Oc1ccccc1

C1: at (-2.580, 2.181, 2.153); force (-257.1, 188.0, -40.7)
C2: at (-1.832, 2.041, 0.834); force (-18.1, 14.7, -8.2)
C3: at (-1.336, 3.387, 0.324); force (-1.9, 3.1, 0.0)
C4: at (-0.679, 1.089, 0.991); force (1.3, 0.7, 9.0)
N5: at (-1.014, -0.357, 1.007); force (2.0, -2.0, 1.6)
C6: at (-0.236, 0.209, -0.091); force (-1.3, 0.9, -2.6)
O7: at (1.128, -0.052, -0.156); force (-0.7, 2.2, 1.7)
C8: at (1.480, -1.244, -0.736); force (-0.9, -3.3, -1.2)
C9: at (2.837, -1.415, -1.000); force (1.6, -0.9, -1.1)
C10: at (3.279, -2.594, -1.580); force (0.2, 3.3, 1.2)
C11: at (2.377, -3.605, -1.901); force (-1.6, -3.3, 0.0)
C12: at (1.028, -3.426, -1.628); force (-1.2, -1.5, -1.0)
C13: at (0.567, -2.249, -1.042); force (2.8, 1.2, 0.4)
H14: at (-1.935, 2.634, 2.909); force (-14.9, 12.5, -0.8)
H15: at (-3.634, 2.945, 2.015); force (306.4, -221.8, 43.1)
H16: at (-2.904, 1.207, 2.517); force (-17.7, 8.5, -2.3)
H17: at (-2.510, 1.604, 0.095); force (1.3, -0.1, 1.5)
H18: at (-0.802, 3.284, -0.620); force (1.2, -1.5, -1.8)
H19: at (-2.168, 4.076, 0.172); force (1.5, -3.1, 1.4)
H20: at (-0.656, 3.842, 1.046); force (0.3, 0.3, 0.4)
H21: at (0.110, 1.406, 1.667); force (-1.0, -0.4, -1.2)
H22: at (-0.377, -0.844, 1.629); force (-1.5, 0.2, -1.2)
H23: at (-0.730, 0.207, -1.057); force (0.1, -0.1, 1.1)
H24: at (3.522, -0.618, -0.749); force (-0.7, -0.2, -0.2)
H25: at (4.332, -2.723, -1.786); force (0.4, 0.2, -0.1)
H26: at (2.724, -4.522, -2.356); force (-0.4, 1.1, 0.6)
H27: at (0.319, -4.207, -1.865); force (1.3, 1.4, 0.1)
H28: at (-0.482, -2.128, -0.815); force (-1.4, 0.0, 0.2)

O=NCCCc1ccccc1

O1: at (2.908, -1.544, -0.759); force (-0.3, 0.2, 1.9)
N2: at (2.710, -1.675, 0.427); force (0.4, 0.3, -1.6)
C3: at (1.283, -1.861, 0.775); force (-0.9, -0.5, 0.8)
C4: at (0.885, -0.779, 1.770); force (1.1, -3.9, -4.6)
C5: at (0.860, 0.623, 1.154); force (63.2, -217.1, -240.4)
C6: at (-0.180, 0.761, 0.074); force (-1.8, -3.4, -8.1)
C7: at (-1.532, 0.865, 0.409); force (6.0, 0.4, 1.5)
C8: at (-2.505, 0.954, -0.577); force (-4.6, 0.9, -1.6)
C9: at (-2.141, 0.942, -1.920); force (0.7, -0.2, -1.2)
C10: at (-0.799, 0.841, -2.266); force (-1.2, 0.7, -5.6)
C11: at (0.173, 0.751, -1.275); force (1.9, -1.5, 3.8)
H12: at (1.234, -2.841, 1.252); force (0.3, -1.5, 0.0)
H13: at (0.679, -1.849, -0.133); force (0.5, 0.5, 0.6)
H14: at (-0.104, -1.022, 2.162); force (0.1, -0.2, 0.5)
H15: at (1.582, -0.799, 2.610); force (0.1, 0.1, -0.5)
H16: at (1.844, 0.863, 0.747); force (0.3, -4.5, -4.1)
H17: at (0.676, 1.289, 1.883); force (-65.0, 230.0, 253.9)
H18: at (-1.821, 0.882, 1.452); force (-0.7, -0.5, 1.1)
H19: at (-3.547, 1.038, -0.299); force (1.4, 0.1, -0.2)
H20: at (-2.897, 1.013, -2.690); force (0.1, 0.1, 1.2)
H21: at (-0.507, 0.832, -3.307); force (-1.0, -0.2, 3.0)
H22: at (1.216, 0.663, -1.550); force (-0.6, 0.4, -0.3)

C/C(=C\c1ccc(C)cc1)c1ccncc1

C1: at (0.990, 0.141, 1.871); force (-216.2, 94.2, 223.8)
C2: at (0.750, 0.962, 0.634); force (-6.9, 4.7, 39.2)
C3: at (0.049, 0.530, -0.431); force (-4.2, -5.3, -4.8)
C4: at (-0.631, -0.760, -0.601); force (-2.7, -1.9, 0.4)
C5: at (-0.601, -1.382, -1.855); force (0.5, -1.0, -3.0)
C6: at (-1.230, -2.599, -2.067); force (0.6, 1.3, -1.3)
C7: at (-1.936, -3.231, -1.042); force (0.9, -2.6, -3.6)
C8: at (-2.634, -4.539, -1.287); force (-0.5, 3.3, -0.6)
C9: at (-1.992, -2.601, 0.197); force (1.1, 1.2, 1.0)
C10: at (-1.352, -1.386, 0.418); force (-2.2, 0.1, 2.9)
C11: at (1.340, 2.320, 0.618); force (0.8, 1.4, 4.1)
C12: at (1.509, 3.043, 1.801); force (-0.8, 0.4, 0.7)
C13: at (2.044, 4.324, 1.752); force (0.1, -2.5, -0.4)
N14: at (2.439, 4.926, 0.629); force (1.0, 2.6, -1.0)
C15: at (2.298, 4.224, -0.499); force (-1.1, -0.9, 2.2)
C16: at (1.765, 2.944, -0.557); force (1.1, -1.6, -3.2)
H17: at (0.098, 0.490, 2.918); force (264.5, -105.9, -305.4)
H18: at (0.862, -0.919, 1.666); force (-21.7, 3.7, 21.1)
H19: at (2.002, 0.306, 2.239); force (-18.4, 11.0, 24.7)
H20: at (-0.030, 1.198, -1.282); force (3.1, -2.2, 0.6)
H21: at (-0.063, -0.908, -2.666); force (-0.4, 0.3, 0.3)
H22: at (-1.174, -3.065, -3.043); force (-0.5, 0.6, 2.0)
H23: at (-2.000, -5.219, -1.854); force (0.4, -1.2, -0.9)
H24: at (-3.551, -4.391, -1.859); force (0.9, 0.3, 0.4)
H25: at (-2.900, -5.023, -0.350); force (-0.7, -1.0, 2.0)
H26: at (-2.548, -3.063, 1.003); force (0.3, 0.8, 0.2)
H27: at (-1.438, -0.909, 1.384); force (1.5, -0.3, 0.3)
H28: at (1.214, 2.626, 2.753); force (-0.4, -0.4, -1.8)
H29: at (2.163, 4.895, 2.664); force (0.1, -0.1, 0.1)
H30: at (2.637, 4.710, -1.404); force (0.0, 0.0, -1.6)
H31: at (1.713, 2.432, -1.508); force (-0.4, 1.2, 1.4)

CSC/N=C\S

C1: at (-1.254, -1.556, -1.177); force (12.7, 321.4, -170.6)
S2: at (-0.883, -1.223, 0.554); force (-3.0, 5.6, -27.0)
C3: at (0.797, -0.594, 0.353); force (3.6, 0.0, -2.3)
N4: at (0.853, 0.659, -0.374); force (1.4, -1.0, 2.6)
C5: at (0.640, 1.732, 0.265); force (-2.3, -0.2, 1.1)
S6: at (0.234, 1.853, 1.985); force (-1.1, -1.7, 0.2)
H7: at (-1.205, -0.365, -1.936); force (-16.4, -371.9, 224.8)
H8: at (-2.261, -1.966, -1.212); force (-2.8, 22.2, -12.8)
H9: at (-0.557, -2.285, -1.582); force (6.7, 22.9, -16.2)
H10: at (1.380, -1.333, -0.192); force (-0.2, 0.2, -0.3)
H11: at (1.202, -0.503, 1.366); force (0.0, 0.8, 0.9)
H12: at (0.683, 2.678, -0.261); force (0.9, 0.0, -0.3)
H13: at (0.386, 3.179, 2.037); force (0.5, 1.7, -0.2)

CC(=O)CS(C)(=O)=O

C1: at (-2.019, 0.633, -1.011); force (108.6, 305.1, 140.1)
C2: at (-0.961, -0.403, -0.788); force (9.1, 30.1, 20.8)
O3: at (-0.439, -1.032, -1.682); force (-3.7, 1.7, -7.2)
C4: at (-0.516, -0.629, 0.648); force (-6.5, -2.3, 1.0)
S5: at (0.895, 0.390, 1.045); force (-0.4, -0.8, 3.4)
C6: at (2.196, -0.291, 0.071); force (-0.8, -1.3, -2.4)
O7: at (0.613, 1.712, 0.564); force (6.7, 4.6, 2.2)
O8: at (1.200, 0.178, 2.428); force (-0.9, -0.4, -1.5)
H9: at (-2.212, 0.748, -2.072); force (7.7, 21.4, 4.2)
H10: at (-1.583, 1.858, -0.446); force (-130.8, -383.4, -172.5)
H11: at (-2.934, 0.338, -0.494); force (7.0, 23.4, 12.6)
H12: at (-0.234, -1.667, 0.806); force (1.3, 0.5, 0.0)
H13: at (-1.267, -0.324, 1.377); force (1.4, 0.2, -1.6)
H14: at (1.899, -0.297, -0.974); force (0.3, 0.3, 0.7)
H15: at (2.413, -1.295, 0.426); force (-0.4, 0.4, 0.3)
H16: at (3.047, 0.365, 0.232); force (1.4, 0.5, 0.0)